A distorted molecule: computed positions (Å) and forces (kcal/mol/Å, ±0.2); atoms in the order of the SMILES, hydrogens last

C#CCCO/C=C/S(C)(=O)=O:

Energy above the relaxed shape: 77.9 kcal/mol

atom x y z Fx Fy Fz
C1 -0.132 3.565 -3.232 -210.2 204.1 -158.7
C2 0.586 2.847 -2.783 186.9 -215.2 166.0
C3 1.337 1.806 -1.981 89.7 65.5 -66.4
C4 0.520 0.927 -1.153 -26.1 -35.5 -4.4
O5 1.434 0.013 -0.542 -11.0 -30.7 22.3
C6 0.884 -0.908 0.302 29.0 -23.3 29.7
C7 -0.419 -1.003 0.723 133.4 -36.8 -3.4
S8 -0.777 -2.348 1.687 -142.3 -77.0 -49.0
C9 -1.329 -1.526 3.154 -109.8 -183.4 -40.1
O10 -2.080 -3.022 1.097 102.8 60.3 45.5
O11 0.340 -3.227 1.866 8.5 15.4 10.9
H12 -0.821 4.137 -3.878 22.2 -12.2 25.5
H13 2.158 2.397 -1.292 -44.7 -37.1 -39.8
H14 1.927 1.265 -2.856 -20.4 12.9 51.5
H15 0.110 1.562 -0.354 -17.6 -13.2 -7.4
H16 -0.201 0.288 -1.808 16.3 33.3 32.5
H17 1.669 -1.676 0.768 -37.9 45.7 -30.6
H18 -1.098 -0.492 0.237 -87.7 54.3 -39.4
H19 -2.122 -0.947 2.879 -43.3 38.4 -10.8
H20 -0.569 -1.157 3.536 155.7 93.8 86.6
H21 -1.662 -2.442 3.791 6.5 40.5 -20.4